# Calculated conformers (gas phase, atoms numbered as in the SMILES, hydrogens last, ±0.4 kJ/mol)

## CS/C=C/C=C\C=C/c1ccc(N)cc1

{"conformer": "1", "shape": "C1-S2-C3-C4 -3°; C3-C4-C5-C6 -171°; C5-C6-C7-C8 45°; C7-C8-C9-C10 -160°; C11-C12-N13-H27 26°", "relative_energy_kj_per_mol": 0.0}
{"conformer": "2", "shape": "C1-S2-C3-C4 180°; C3-C4-C5-C6 -179°; C5-C6-C7-C8 -173°; C7-C8-C9-C10 -147°; C11-C12-N13-H27 26°", "relative_energy_kj_per_mol": 5.1}
{"conformer": "3", "shape": "C1-S2-C3-C4 177°; C3-C4-C5-C6 -180°; C5-C6-C7-C8 169°; C7-C8-C9-C10 -34°; C11-C12-N13-H27 157°", "relative_energy_kj_per_mol": 5.1}
{"conformer": "4", "shape": "C1-S2-C3-C4 159°; C3-C4-C5-C6 176°; C5-C6-C7-C8 -47°; C7-C8-C9-C10 151°; C11-C12-N13-H27 -28°", "relative_energy_kj_per_mol": 16.1}

## CS/C=C/C=C\C=C/c1ccc([N+](=O)[O-])cc1

{"conformer": "1", "shape": "C1-S2-C3-C4 -1°; C3-C4-C5-C6 178°; C5-C6-C7-C8 173°; C7-C8-C9-C10 145°; C11-C12-N13-O14 -179°", "relative_energy_kj_per_mol": 0.0}
{"conformer": "2", "shape": "C1-S2-C3-C4 159°; C3-C4-C5-C6 -178°; C5-C6-C7-C8 -174°; C7-C8-C9-C10 39°; C11-C12-N13-O14 178°", "relative_energy_kj_per_mol": 6.8}
{"conformer": "3", "shape": "C1-S2-C3-C4 -175°; C3-C4-C5-C6 -179°; C5-C6-C7-C8 -174°; C7-C8-C9-C10 38°; C11-C12-N13-O14 179°", "relative_energy_kj_per_mol": 7.1}
{"conformer": "4", "shape": "C1-S2-C3-C4 167°; C3-C4-C5-C6 -178°; C5-C6-C7-C8 179°; C7-C8-C9-C10 89°; C11-C12-N13-O14 1°", "relative_energy_kj_per_mol": 15.1}
{"conformer": "5", "shape": "C1-S2-C3-C4 178°; C3-C4-C5-C6 164°; C5-C6-C7-C8 -44°; C7-C8-C9-C10 -41°; C11-C12-N13-O14 -177°", "relative_energy_kj_per_mol": 15.7}